Reaction enthalpies from bond strengths (computed, gas phase, 298.15 K, bond dissociation enthalpies in kJ/mol, ±2 kJ/mol)

CC1CCC(C(C)C)C1 + hydrogen, [H][H] → CCC1CCC(C)C1 + methane, C: ΔH -47 kJ/mol
  broken: C-C in CC1CCC(C(C)C)C1 369, H-H in hydrogen, [H][H] 435
  formed: C-H in CCC1CCC(C)C1 413, C-H in methane, C 438